Vibrations, calculated (isolated molecules, harmonic):

**O/C(F)=C(\n1nnc(Cl)n1)C(F)(F)F, C4HClF4N4O**

Frequencies (harmonic, cm-1): 14, 61, 99, 116, 141, 220, 234, 253, 330, 337, 351, 418, 441, 478, 549, 574, 600, 667, 693, 710, 728, 757, 779, 987, 1038, 1050, 1103, 1197, 1203, 1255, 1259, 1331, 1359, 1388, 1429, 1462, 1514, 1744, 3339
Zero-point energy: 46.0 kcal/mol
Entropy at 298.15 K (vibrations below 60 cm^-1 counted as 60): 452.2 J/(mol K)
Rotational constants (GHz): 1.072, 0.406, 0.310

**CSCO[SiH2]Oc1ccccc1, C8H12O2SSi**

Frequencies (harmonic, cm-1): 34, 48, 50, 88, 109, 128, 148, 178, 210, 275, 320, 382, 418, 438, 491, 531, 621, 700, 703, 708, 729, 757, 773, 781, 799, 839, 907, 911, 938, 963, 980, 982, 983, 999, 1021, 1033, 1046, 1096, 1109, 1170, 1188, 1289, 1292, 1314, 1346, 1353, 1367, 1470, 1488, 1488, 1489, 1534, 1636, 1648, 2284, 2287, 3042, 3047, 3112, 3140, 3152, 3181, 3187, 3196, 3208, 3214
Zero-point energy: 116.3 kcal/mol
Entropy at 298.15 K (vibrations below 60 cm^-1 counted as 60): 480.5 J/(mol K)
Rotational constants (GHz): 1.039, 0.580, 0.459

**C=C[C@H](CCl)C[C@H](C=C)C(F)(F)F, C9H12ClF3**

Frequencies (harmonic, cm-1): 34, 48, 60, 75, 76, 103, 153, 178, 214, 261, 268, 288, 349, 362, 379, 431, 485, 550, 568, 595, 640, 696, 713, 725, 803, 856, 913, 946, 948, 951, 982, 1013, 1021, 1026, 1077, 1112, 1125, 1152, 1165, 1214, 1233, 1250, 1276, 1297, 1302, 1321, 1326, 1335, 1361, 1395, 1409, 1465, 1467, 1489, 1499, 1693, 1698, 3053, 3057, 3074, 3102, 3105, 3142, 3148, 3154, 3161, 3163, 3237, 3244
Zero-point energy: 123.0 kcal/mol
Entropy at 298.15 K (vibrations below 60 cm^-1 counted as 60): 502.3 J/(mol K)
Rotational constants (GHz): 0.838, 0.468, 0.389

**Oc1cnc(Cl)nc1, C4H3ClN2O**

Frequencies (harmonic, cm-1): 108, 278, 311, 360, 414, 418, 427, 514, 642, 676, 778, 861, 929, 966, 1049, 1171, 1207, 1245, 1270, 1313, 1432, 1460, 1611, 1638, 3156, 3193, 3836
Zero-point energy: 44.7 kcal/mol
Entropy at 298.15 K (vibrations below 60 cm^-1 counted as 60): 339.8 J/(mol K)
Rotational constants (GHz): 6.078, 1.044, 0.891

**CC(C)(Cl)CCl, C4H8Cl2**

Frequencies (harmonic, cm-1): 116, 194, 249, 274, 283, 302, 359, 395, 416, 647, 753, 843, 905, 963, 1012, 1037, 1143, 1148, 1277, 1309, 1309, 1411, 1424, 1482, 1487, 1491, 1507, 1514, 3048, 3051, 3099, 3132, 3135, 3138, 3141, 3168
Zero-point energy: 71.7 kcal/mol
Entropy at 298.15 K (vibrations below 60 cm^-1 counted as 60): 355.0 J/(mol K)
Rotational constants (GHz): 3.999, 1.290, 1.241

**CC(=O)[C@H]1CCC[C@@H](C)N1, C8H15NO**

Frequencies (harmonic, cm-1): 57, 123, 160, 170, 181, 236, 273, 300, 339, 381, 425, 460, 508, 523, 565, 624, 770, 799, 828, 872, 911, 931, 958, 985, 997, 1025, 1042, 1083, 1122, 1146, 1178, 1186, 1211, 1228, 1249, 1295, 1324, 1341, 1348, 1368, 1384, 1390, 1402, 1407, 1419, 1470, 1474, 1483, 1484, 1490, 1500, 1506, 1507, 1769, 2854, 2905, 3020, 3030, 3036, 3038, 3046, 3078, 3084, 3096, 3112, 3117, 3122, 3164, 3535
Zero-point energy: 140.7 kcal/mol
Entropy at 298.15 K (vibrations below 60 cm^-1 counted as 60): 412.0 J/(mol K)
Rotational constants (GHz): 2.232, 0.929, 0.688